Reaction energies, calculated (gas phase, 298.15 K, ±0.6 kcal/mol):

reaction: type; reaction enthalpy (kcal/mol); Gibbs energy of reaction (kcal/mol)
CP(C)CCCCCBr -> C=CCCCP(C)C + Br: reverse of the addition of hydrogen bromide to the C=C bond; 17.0; 6.1
C=CC + CCCP(C)C -> C=CCCCP(C)C + C: reverse of the exchange of groups with methane; -2.6; -0.4
CC(Cl)CCCP(C)C -> C=CCCCP(C)C + Cl: reverse of the addition of hydrogen chloride to the C=C bond; 18.1; 7.1
CC(O)CCCP(C)C -> C=CCCCP(C)C + O: reverse of the addition of water to the C=C bond; 12.1; 0.9